Deprotonation enthalpies (computed, isolated molecules, 298.15 K, ±0.5 kcal/mol):

CC1CC(C(N)=O)OC1=O

ion formed              atom  deprotonation enthalpy (kcal/mol)
CC1CC(C([NH-])=O)OC1=O  N     350.0
C[C-]1CC(C(N)=O)OC1=O   C     359.5
CC1C[C-](C(N)=O)OC1=O   C     367.3

CC1CC(C2CC2)OC1=O

ion formed            atom  deprotonation enthalpy (kcal/mol)
C[C-]1CC(C2CC2)OC1=O  C     368.3

CC1CC(C=O)OC1=O

ion formed          atom  deprotonation enthalpy (kcal/mol)
CC1C[C-](C=O)OC1=O  C     353.9
C[C-]1CC(C=O)OC1=O  C     358.8

CC1CC(CN)C(=O)O1

ion formed            atom  deprotonation enthalpy (kcal/mol)
CC1C[C-](CN)C(=O)O1   C     366.7
CC1CC(C[NH-])C(=O)O1  N     384.8

CC1CC(Cl)OC1=O

ion formed         atom  deprotonation enthalpy (kcal/mol)
C[C-]1CC(Cl)OC1=O  C     358.6

CC1CC(S(C)(=O)=O)OC1=O

ion formed                     atom  deprotonation enthalpy (kcal/mol)
C[C-]1CC(S(C)(=O)=O)OC1=O      C     353.5
[CH2-]S(=O)(=O)C1CC(C)C(=O)O1  C     356.4
CC1C[C-](S(C)(=O)=O)OC1=O      C     361.9